# Electron affinities of radicals, computed (gas phase, 298.15 K, from a machine-learned potential, ±1.8 kJ/mol)

radical: anion | electron affinity (kJ/mol)
- COC1CC1[N]O: COC1CC1[N-]O | 47
- COC1CC1N[O]: COC1CC1N[O-] | 62